Computed enthalpies of homolysis (gas phase, 298.15 K, some bonds left out, ±0.4 kcal/mol)

**CP(C)C=[O+][O-]**

bond  radicals formed                            enthalpy of homolysis (kcal/mol)
C-H   [CH2]P(C)C=[O+][O-] + [H] (hydrogen atom)  97.6
C-P   [CH3] (methyl radical) + C[P]C=[O+][O-]    60.9

**CS(=O)(=O)C=[O+][O-]**

bond  radicals formed                                 enthalpy of homolysis (kcal/mol)
C-H   [CH2]S(=O)(=O)C=[O+][O-] + [H] (hydrogen atom)  102.5
C-S   [CH3] (methyl radical) + O=[S](=O)C=[O+][O-]    69.9

**Cc1ccc(C=[O+][O-])cc1**

bond  radicals formed                                  enthalpy of homolysis (kcal/mol)
C-H   Cc1[c]cc(C=[O+][O-])cc1 + [H] (hydrogen atom)    113.0
C-H   Cc1c[c]c(C=[O+][O-])cc1 + [H] (hydrogen atom)    110.6
C-H   Cc1ccc([C]=[O+][O-])cc1 + [H] (hydrogen atom)    108.6
C-C   [CH3] (methyl radical) + [O-][O+]=Cc1cc[c]cc1    104.1
C-H   [CH2]c1ccc(C=[O+][O-])cc1 + [H] (hydrogen atom)  84.1

**N#Cc1ccc(C=[O+][O-])cc1**

bond  radicals formed                                  enthalpy of homolysis (kcal/mol)
C-C   [C]#N + [O-][O+]=Cc1cc[c]cc1                     131.9
C-H   N#Cc1[c]cc(C=[O+][O-])cc1 + [H] (hydrogen atom)  114.8
C-H   N#Cc1c[c]c(C=[O+][O-])cc1 + [H] (hydrogen atom)  110.7
C-H   N#Cc1ccc([C]=[O+][O-])cc1 + [H] (hydrogen atom)  109.9

**NCC=[O+][O-]**

bond  radicals formed                          enthalpy of homolysis (kcal/mol)
C-H   NC[C]=[O+][O-] + [H] (hydrogen atom)     105.3
N-H   [NH]CC=[O+][O-] + [H] (hydrogen atom)    100.1
C-H   N[CH]C=[O+][O-] + [H] (hydrogen atom)    57.5
C-N   [NH2] (amino radical) + [CH2]C=[O+][O-]  51.4

**O=CC=[O+][O-]**

bond  radicals formed                        enthalpy of homolysis (kcal/mol)
C-H   O=C[C]=[O+][O-] + [H] (hydrogen atom)  115.2
C-H   O=[C]C=[O+][O-] + [H] (hydrogen atom)  72.6